## Vibrations, calculated (isolated molecules, harmonic)

### CC(C)(C)[C@H]1CC[C@H]2CSCC[C@H]2[C@H]1NC(=O)c1nnns1, C15H24N4OS2

Frequencies (harmonic, cm-1): 23, 32, 42, 54, 66, 77, 95, 130, 164, 188, 195, 222, 230, 244, 254, 263, 272, 296, 314, 322, 337, 352, 359, 370, 375, 399, 414, 453, 466, 508, 516, 535, 573, 591, 630, 649, 661, 676, 714, 753, 760, 766, 772, 789, 820, 852, 861, 923, 930, 933, 942, 945, 951, 959, 972, 980, 996, 1013, 1038, 1043, 1049, 1053, 1086, 1100, 1108, 1126, 1152, 1173, 1183, 1195, 1214, 1214, 1232, 1258, 1261, 1270, 1275, 1285, 1305, 1315, 1327, 1333, 1337, 1342, 1364, 1376, 1385, 1393, 1398, 1402, 1405, 1410, 1414, 1433, 1459, 1482, 1488, 1491, 1493, 1496, 1499, 1507, 1514, 1515, 1519, 1528, 1584, 1739, 2988, 3011, 3019, 3022, 3027, 3031, 3034, 3038, 3040, 3050, 3056, 3070, 3085, 3091, 3094, 3095, 3099, 3101, 3104, 3110, 3112, 3113, 3128, 3611
Zero-point energy: 244.0 kcal/mol
Entropy at 298.15 K (vibrations below 60 cm^-1 counted as 60): 628.6 J/(mol K)
Rotational constants (GHz): 0.299, 0.218, 0.159

### CC(C)(C)[C@H]1CC[C@H]2CSCC[C@H]2[C@@H]1NC(=O)c1nnns1, C15H24N4OS2

Frequencies (harmonic, cm-1): 23, 24, 35, 51, 65, 67, 96, 124, 156, 186, 189, 218, 227, 234, 248, 257, 269, 283, 293, 303, 318, 340, 370, 379, 394, 424, 449, 468, 487, 506, 519, 538, 550, 561, 624, 638, 659, 669, 681, 727, 758, 770, 773, 790, 823, 831, 856, 905, 924, 944, 948, 951, 960, 969, 982, 1001, 1009, 1029, 1038, 1046, 1051, 1060, 1070, 1097, 1118, 1130, 1146, 1173, 1180, 1199, 1218, 1229, 1244, 1256, 1258, 1261, 1279, 1286, 1301, 1313, 1316, 1327, 1336, 1344, 1355, 1362, 1383, 1392, 1396, 1405, 1406, 1414, 1418, 1434, 1458, 1467, 1474, 1485, 1488, 1491, 1493, 1497, 1512, 1516, 1521, 1526, 1567, 1732, 2964, 2990, 3016, 3025, 3028, 3028, 3032, 3034, 3037, 3040, 3055, 3066, 3082, 3094, 3095, 3097, 3100, 3103, 3106, 3109, 3111, 3117, 3122, 3602
Zero-point energy: 243.6 kcal/mol
Entropy at 298.15 K (vibrations below 60 cm^-1 counted as 60): 634.8 J/(mol K)
Rotational constants (GHz): 0.314, 0.156, 0.121

### CC(C)(C)[C@H]1CC[C@@H]2CSCC[C@H]2[C@H]1NC(=O)c1nnns1, C15H24N4OS2

Frequencies (harmonic, cm-1): 23, 28, 45, 56, 67, 72, 97, 129, 159, 177, 191, 223, 238, 239, 251, 262, 270, 281, 296, 320, 330, 338, 360, 380, 394, 401, 415, 449, 468, 476, 508, 519, 547, 594, 629, 651, 662, 691, 703, 757, 768, 772, 783, 790, 816, 835, 864, 894, 926, 941, 946, 950, 958, 961, 974, 987, 1023, 1034, 1044, 1045, 1050, 1075, 1081, 1090, 1116, 1129, 1146, 1151, 1186, 1189, 1224, 1227, 1235, 1258, 1263, 1268, 1273, 1288, 1302, 1312, 1316, 1326, 1334, 1342, 1359, 1366, 1381, 1390, 1397, 1400, 1403, 1405, 1419, 1433, 1459, 1466, 1474, 1483, 1489, 1492, 1494, 1496, 1509, 1514, 1519, 1528, 1578, 1739, 2980, 2992, 3002, 3011, 3022, 3023, 3025, 3028, 3028, 3035, 3039, 3067, 3078, 3086, 3093, 3094, 3102, 3103, 3105, 3108, 3111, 3112, 3128, 3596
Zero-point energy: 243.5 kcal/mol
Entropy at 298.15 K (vibrations below 60 cm^-1 counted as 60): 632.8 J/(mol K)
Rotational constants (GHz): 0.268, 0.189, 0.134

### CC(C)(C)[C@H]1CC[C@H]2NCCNC[C@H]2[C@H]1[Si](C)(C)C, C16H34N2Si

Frequencies (harmonic, cm-1): 37, 65, 77, 102, 106, 124, 134, 151, 166, 180, 184, 200, 218, 226, 227, 233, 252, 266, 275, 286, 304, 318, 331, 342, 363, 367, 390, 392, 407, 424, 438, 487, 501, 535, 550, 593, 614, 638, 688, 690, 699, 723, 734, 760, 767, 774, 787, 835, 848, 856, 861, 863, 876, 917, 934, 945, 946, 954, 964, 979, 987, 1002, 1017, 1045, 1052, 1071, 1087, 1108, 1121, 1128, 1160, 1173, 1190, 1197, 1212, 1231, 1242, 1256, 1258, 1280, 1288, 1290, 1293, 1299, 1305, 1318, 1332, 1341, 1352, 1359, 1369, 1380, 1389, 1397, 1399, 1404, 1407, 1417, 1431, 1434, 1458, 1462, 1465, 1470, 1473, 1481, 1482, 1486, 1488, 1491, 1494, 1496, 1498, 1505, 1508, 1510, 1515, 1522, 1533, 2900, 2906, 2964, 2986, 2990, 3006, 3017, 3018, 3023, 3024, 3026, 3026, 3029, 3038, 3049, 3063, 3076, 3080, 3091, 3097, 3097, 3099, 3102, 3105, 3106, 3110, 3112, 3119, 3121, 3131, 3150, 3153, 3528, 3543
Zero-point energy: 304.7 kcal/mol
Entropy at 298.15 K (vibrations below 60 cm^-1 counted as 60): 625.9 J/(mol K)
Rotational constants (GHz): 0.425, 0.303, 0.226

### CC(C)(C)[C@H]1CC[C@H]2NCCNC[C@@H]2[C@H]1[Si](C)(C)C, C16H34N2Si

Frequencies (harmonic, cm-1): 28, 62, 70, 98, 104, 135, 138, 146, 152, 180, 192, 198, 206, 220, 232, 234, 243, 249, 260, 266, 275, 300, 302, 319, 328, 356, 376, 387, 390, 425, 446, 485, 513, 537, 559, 575, 631, 638, 679, 683, 692, 694, 704, 768, 774, 784, 791, 827, 849, 854, 860, 863, 872, 920, 941, 946, 950, 956, 969, 985, 993, 1014, 1023, 1043, 1047, 1070, 1081, 1105, 1122, 1131, 1155, 1180, 1188, 1195, 1222, 1239, 1248, 1252, 1266, 1276, 1286, 1288, 1291, 1297, 1300, 1312, 1331, 1345, 1354, 1356, 1369, 1378, 1387, 1394, 1398, 1399, 1404, 1409, 1422, 1430, 1459, 1462, 1463, 1472, 1473, 1479, 1487, 1490, 1493, 1494, 1495, 1496, 1497, 1503, 1511, 1514, 1516, 1517, 1527, 2906, 2914, 2963, 2995, 3006, 3020, 3022, 3024, 3025, 3029, 3031, 3032, 3037, 3047, 3053, 3063, 3074, 3085, 3092, 3093, 3093, 3098, 3099, 3101, 3103, 3105, 3109, 3109, 3112, 3118, 3138, 3148, 3514, 3538
Zero-point energy: 304.3 kcal/mol
Entropy at 298.15 K (vibrations below 60 cm^-1 counted as 60): 633.5 J/(mol K)
Rotational constants (GHz): 0.454, 0.266, 0.226

### CC(C)(C)[C@H]1CC[C@H]2NCO[C@H]2[C@H](C(F)(F)F)C1, C13H22F3NO

Frequencies (harmonic, cm-1): 24, 53, 66, 73, 93, 150, 180, 209, 221, 231, 244, 259, 271, 287, 305, 308, 330, 336, 346, 382, 421, 441, 454, 486, 492, 514, 550, 571, 617, 674, 696, 718, 778, 812, 826, 848, 900, 912, 943, 950, 952, 959, 969, 985, 996, 1010, 1036, 1049, 1053, 1073, 1095, 1118, 1133, 1140, 1154, 1165, 1180, 1215, 1222, 1228, 1238, 1260, 1272, 1276, 1290, 1300, 1318, 1327, 1336, 1350, 1354, 1363, 1380, 1392, 1398, 1403, 1405, 1410, 1420, 1431, 1439, 1480, 1486, 1489, 1491, 1496, 1505, 1515, 1517, 1520, 1526, 1533, 3008, 3021, 3022, 3026, 3029, 3033, 3036, 3039, 3044, 3059, 3075, 3079, 3094, 3097, 3102, 3105, 3111, 3115, 3116, 3127, 3145, 3488
Zero-point energy: 218.1 kcal/mol
Entropy at 298.15 K (vibrations below 60 cm^-1 counted as 60): 551.5 J/(mol K)
Rotational constants (GHz): 0.543, 0.334, 0.240